**Electron affinities of radicals, calculated (isolated molecules, 298.15 K, ±1.8 kJ/mol)**

| radical | anion | electron affinity (kJ/mol) |
| --- | --- | --- |
| C=CCC(N)C[S] | C=CCC(N)C[S-] | 219.2 |